**Bond strengths of CN1CCC(N(C)C)CC1=O (computed, gas phase, 298.15 K, ±0.02 eV)**

bond: radicals formed | bond dissociation enthalpy (eV)
- C-H: CN1C[CH]C(N(C)C)CC1=O + hydrogen atom, [H] | 4.322
- C-H: CN1CCC(N(C)C)[CH]C1=O + hydrogen atom, [H] | 4.098
- C-H: [CH2]N1CCC(N(C)C)CC1=O + hydrogen atom, [H] | 4.058
- C-H: [CH2]N(C)C1CCN(C)C(=O)C1 + hydrogen atom, [H] | 3.991
- C-H: CN(C)[C]1CCN(C)C(=O)C1 + hydrogen atom, [H] | 3.976
- C-N: methyl radical, [CH3] + CN(C)C1CC[N]C(=O)C1 | 3.961
- C-H: CN1[CH]CC(N(C)C)CC1=O + hydrogen atom, [H] | 3.946
- C-N: CN1CC[CH]CC1=O + C[N]C | 3.382
- C-N: C[N]C1CCN(C)C(=O)C1 + methyl radical, [CH3] | 3.348